Calculated positions (Å), a relaxed molecule. Atoms in the order of the SMILES, hydrogens last

CP(C)/C=C/C=C\C=C/c1ccc(F)cc1:

atom x y z
C1 -1.579 4.368 -3.198
P2 -0.131 4.141 -2.085
C3 1.198 4.543 -3.292
C4 -0.021 2.333 -2.132
C5 0.070 1.592 -1.013
C6 0.158 0.145 -1.024
C7 0.280 -0.654 0.060
C8 0.411 -0.201 1.430
C9 0.402 -0.985 2.526
C10 0.151 -2.431 2.585
C11 0.879 -3.214 3.488
C12 0.683 -4.584 3.578
C13 -0.273 -5.167 2.766
F14 -0.475 -6.492 2.849
C15 -1.039 -4.428 1.885
C16 -0.822 -3.058 1.801
H17 -1.466 3.815 -4.130
H18 -2.483 4.032 -2.692
H19 -1.692 5.428 -3.427
H20 1.101 3.965 -4.212
H21 1.150 5.605 -3.536
H22 2.170 4.340 -2.845
H23 -0.031 1.829 -3.098
H24 0.072 2.103 -0.057
H25 0.120 -0.324 -2.001
H26 0.323 -1.722 -0.108
H27 0.587 0.856 1.588
H28 0.621 -0.513 3.478
H29 1.620 -2.742 4.119
H30 1.250 -5.197 4.264
H31 -1.795 -4.919 1.289
H32 -1.437 -2.465 1.140